Calculated positions (Å), a relaxed molecule. Atoms in the order of the SMILES, hydrogens last

17
C3H10O3Si
O 1.045 1.622 1.521
C 1.640 0.517 0.847
C 0.753 -0.013 -0.269
O 0.567 0.999 -1.246
C -0.603 -0.508 0.237
O -1.420 0.603 0.626
Si -1.593 -1.460 -1.064
H 1.084 2.368 0.917
H 2.610 0.802 0.433
H 1.796 -0.255 1.600
H 1.283 -0.843 -0.746
H -0.293 1.393 -1.060
H -0.427 -1.172 1.092
H -0.918 1.094 1.289
H -2.810 -2.007 -0.439
H -1.959 -0.570 -2.180
H -0.754 -2.570 -1.562

Bonds of each atom but hydrogen, with their lengths:
O1: C2 1.425, H8 0.961
C2: O1 1.425, C3 1.521, H9 1.092, H10 1.090
C3: C2 1.521, O4 1.419, C5 1.530, H11 1.094
O4: C3 1.419, H12 0.964
C5: C3 1.530, O6 1.433, Si7 1.892, H13 1.097
O6: C5 1.433, H14 0.966
Si7: C5 1.892, H15 1.473, H16 1.474, H17 1.478

C3 [C@H]: H11, O4, C5 anticlockwise seen from C2
C5 [C@@H]: H13, O6, Si7 clockwise seen from C3

SMILES: OC[C@H](O)[C@@H](O)[SiH3]